**Calculated enthalpies of isomers of C18H32N2O2S (gas phase, 298.15 K, ±1.4 kJ/mol)**

{"isomer": "O=S(=O)(C1CC[C@H]2CCC[C@@H]2CC1)[C@H]1NCNC[C@H]2CCC[C@@H]21", "enthalpy_above_the_lowest_of_these_kj_per_mol": 0.0}
{"isomer": "O=S(=O)(C1CC[C@H]2CCC[C@@H]2CC1)[C@H]1NCNC[C@@H]2CCC[C@@H]21", "enthalpy_above_the_lowest_of_these_kj_per_mol": 6.2}
{"isomer": "O=S(=O)(C1CC[C@H]2CCC[C@@H]2CC1)[C@@H]1NCNC[C@@H]2CCC[C@@H]21", "enthalpy_above_the_lowest_of_these_kj_per_mol": 11.3}
{"isomer": "O=S(=O)(C1CC[C@H]2CCC[C@@H]2CC1)[C@H]1NCNC[C@H]2CCC[C@H]21", "enthalpy_above_the_lowest_of_these_kj_per_mol": 13.1}